Conformers of C=CS[C@H](C=C)c1cccs1 (calculated, isolated molecules, atoms numbered as in the SMILES, hydrogens last, ±0.004 eV)

conformer	shape	relative energy (eV)
1	C1-C2-S3-C4 149°; C2-S3-C4-C5 -172°; S3-C4-C5-C6 -125°; S3-C4-C7-C8 -140°	0.000
2	C1-C2-S3-C4 -149°; C2-S3-C4-C5 -60°; S3-C4-C5-C6 114°; S3-C4-C7-C8 -122°	0.001
3	C1-C2-S3-C4 157°; C2-S3-C4-C5 57°; S3-C4-C5-C6 -116°; S3-C4-C7-C8 20°	0.019
4	C1-C2-S3-C4 -151°; C2-S3-C4-C5 73°; S3-C4-C5-C6 -2°; S3-C4-C7-C8 108°	0.022
5	C1-C2-S3-C4 147°; C2-S3-C4-C5 178°; S3-C4-C5-C6 112°; S3-C4-C7-C8 43°	0.029